## Computed enthalpies of isomers (isolated molecules, 298.15 K)

### C11H15BrN4O (±0.7 kcal/mol)

| isomer | relative enthalpy (kcal/mol) |
| --- | --- |
| O=C(Nc1ccc(Br)nn1)NC1CCCCC1 | 0.0 |
| O=C(C[C@@H]1NCCCC[C@@H]1Br)c1cnncn1 | 37.0 |

### C7H13N (±0.18 kcal/mol)

| isomer | relative enthalpy (kcal/mol) |
| --- | --- |
| C=C(C)[C@@H]1C[N@@]1CC | 0.0 |
| C=C(C)[C@@H]1C[N@]1CC | 2.9 |

### C9H18O2 (±0.2 kcal/mol)

| isomer | relative enthalpy (kcal/mol) |
| --- | --- |
| COC[C@@H]1CC[C@@H](CCO)C1 | 0.0 |
| COC[C@@H]1CC[C@H](CCO)C1 | 0.6 |

### C12H22O2 (±0.6 kcal/mol)

| isomer | relative enthalpy (kcal/mol) |
| --- | --- |
| CC(C)(C)[C@@H]1C[C@H](C(C)(C)C)C(=O)O1 | 0.0 |
| C=C(C)C[C@@H](C)OC(=O)CC(C)(C)C | 15.6 |
| CC(C)(C)CCO[C@@H]1CCC[C@H]1C=O | 31.9 |
| COC(=O)[C@@H](CCC1CC1)CC(C)C | 32.2 |